Computed bond lengths and angles (isolated molecules, atoms numbered as in the SMILES, hydrogens last)

**Sc1cc(-c2ccco2)on1**

bond: length (Å)
S1-C2: 1.745
C2:C3: 1.421
C3:C4: 1.358
C4-C5: 1.439
C5:C6: 1.360
C6:C7: 1.428
C7:C8: 1.356
C8:O9: 1.359
C4:O10: 1.343
O10:N11: 1.402
N11:C2: 1.310
O9:C5: 1.360

angle: value (degrees)
S1-C2-C3: 125.7
S1-C2-N11: 121.7
C3-C2-N11: 112.5
C2-C3-C4: 103.0
C3-C4-C5: 132.6
C3-C4-O10: 110.7
C5-C4-O10: 116.7
C4-C5-C6: 132.8
C4-C5-O9: 116.4
C6-C5-O9: 110.8
C5-C6-C7: 105.8
C6-C7-C8: 106.2
C7-C8-O9: 110.8
C8-O9-C5: 106.4

**Sc1cc(Cc2ccccc2)no1**

bond: length (Å)
S1-C2: 1.740
C2:C3: 1.356
C3:C4: 1.423
C4-C5: 1.494
C5-C6: 1.509
C6:C7: 1.396
C7:C8: 1.388
C8:C9: 1.393
C9:C10: 1.389
C10:C11: 1.393
C4:N12: 1.308
N12:O13: 1.405
O13:C2: 1.342
C11:C6: 1.392

angle: value (degrees)
S1-C2-C3: 131.1
S1-C2-O13: 118.2
C3-C2-O13: 110.7
C2-C3-C4: 103.3
C3-C4-C5: 128.1
C3-C4-N12: 112.0
C5-C4-N12: 119.9
C4-C5-C6: 111.9
C5-C6-C7: 120.0
C5-C6-C11: 121.0
C7-C6-C11: 119.0
C6-C7-C8: 120.5
C7-C8-C9: 120.2
C8-C9-C10: 119.7

**Sc1ccon1**

bond: length (Å)
S1-C2: 1.745
C2:C3: 1.424
C3:C4: 1.352
C4:O5: 1.338
O5:N6: 1.398
N6:C2: 1.310

angle: value (degrees)
S1-C2-C3: 125.8
S1-C2-N6: 122.0
C3-C2-N6: 112.2
C2-C3-C4: 102.9
C3-C4-O5: 111.0
C4-O5-N6: 108.6
O5-N6-C2: 105.3